Bond strengths (computed, isolated molecules, 298.15 K, some bonds left out, ±2 kJ/mol):

C#CCCC(C)N

{"bond": "C-H", "radicals_formed": "[C]#CCCC(C)N + [H]", "bond_dissociation_enthalpy_kj_per_mol": 557}
{"bond": "C-C", "radicals_formed": "[C]#C + [CH2]CC(C)N", "bond_dissociation_enthalpy_kj_per_mol": 523}
{"bond": "C-H", "radicals_formed": "C#CCCC([CH2])N + [H]", "bond_dissociation_enthalpy_kj_per_mol": 427}
{"bond": "C-H", "radicals_formed": "C#CC[CH]C(C)N + [H]", "bond_dissociation_enthalpy_kj_per_mol": 422}
{"bond": "N-H", "radicals_formed": "C#CCCC(C)[NH] + [H]", "bond_dissociation_enthalpy_kj_per_mol": 419}
{"bond": "C-H", "radicals_formed": "C#CCC[C](C)N + [H]", "bond_dissociation_enthalpy_kj_per_mol": 382}
{"bond": "C-H", "radicals_formed": "C#C[CH]CC(C)N + [H]", "bond_dissociation_enthalpy_kj_per_mol": 371}
{"bond": "C-N", "radicals_formed": "C#CCC[CH]C + [NH2]", "bond_dissociation_enthalpy_kj_per_mol": 362}
{"bond": "C-C", "radicals_formed": "C#CC[CH2] + C[CH]N", "bond_dissociation_enthalpy_kj_per_mol": 351}
{"bond": "C-C", "radicals_formed": "C#CCC[CH]N + [CH3]", "bond_dissociation_enthalpy_kj_per_mol": 348}
{"bond": "C-C", "radicals_formed": "C#C[CH2] + [CH2]C(C)N", "bond_dissociation_enthalpy_kj_per_mol": 333}

C#CCCC(C)N(C)C

{"bond": "C-H", "radicals_formed": "[C]#CCCC(C)N(C)C + [H]", "bond_dissociation_enthalpy_kj_per_mol": 556}
{"bond": "C-C", "radicals_formed": "[C]#C + [CH2]CC(C)N(C)C", "bond_dissociation_enthalpy_kj_per_mol": 526}
{"bond": "C-H", "radicals_formed": "C#CCCC([CH2])N(C)C + [H]", "bond_dissociation_enthalpy_kj_per_mol": 426}
{"bond": "C-H", "radicals_formed": "C#CC[CH]C(C)N(C)C + [H]", "bond_dissociation_enthalpy_kj_per_mol": 417}
{"bond": "C-H", "radicals_formed": "C#CCC[C](C)N(C)C + [H]", "bond_dissociation_enthalpy_kj_per_mol": 384}
{"bond": "C-H", "radicals_formed": "C#CCCC(C)N([CH2])C + [H]", "bond_dissociation_enthalpy_kj_per_mol": 383}
{"bond": "C-H", "radicals_formed": "C#C[CH]CC(C)N(C)C + [H]", "bond_dissociation_enthalpy_kj_per_mol": 374}
{"bond": "C-C", "radicals_formed": "C#CC[CH2] + C[CH]N(C)C", "bond_dissociation_enthalpy_kj_per_mol": 343}
{"bond": "C-C", "radicals_formed": "C#CCC[CH]N(C)C + [CH3]", "bond_dissociation_enthalpy_kj_per_mol": 339}
{"bond": "C-C", "radicals_formed": "C#C[CH2] + [CH2]C(C)N(C)C", "bond_dissociation_enthalpy_kj_per_mol": 331}
{"bond": "C-N", "radicals_formed": "C#CCC[CH]C + C[N]C", "bond_dissociation_enthalpy_kj_per_mol": 326}
{"bond": "C-N", "radicals_formed": "C#CCCC(C)[N]C + [CH3]", "bond_dissociation_enthalpy_kj_per_mol": 320}

C#CCCC(C)ON=O

{"bond": "C-H", "radicals_formed": "[C]#CCCC(C)ON=O + [H]", "bond_dissociation_enthalpy_kj_per_mol": 558}
{"bond": "C-C", "radicals_formed": "[C]#C + [CH2]CC(C)ON=O", "bond_dissociation_enthalpy_kj_per_mol": 526}
{"bond": "C-H", "radicals_formed": "C#CCCC([CH2])ON=O + [H]", "bond_dissociation_enthalpy_kj_per_mol": 431}
{"bond": "C-H", "radicals_formed": "C#CC[CH]C(C)ON=O + [H]", "bond_dissociation_enthalpy_kj_per_mol": 423}
{"bond": "C-H", "radicals_formed": "C#C[CH]CC(C)ON=O + [H]", "bond_dissociation_enthalpy_kj_per_mol": 376}
{"bond": "C-C", "radicals_formed": "C#CCC[CH]ON=O + [CH3]", "bond_dissociation_enthalpy_kj_per_mol": 374}
{"bond": "C-C", "radicals_formed": "C#C[CH2] + [CH2]C(C)ON=O", "bond_dissociation_enthalpy_kj_per_mol": 336}
{"bond": "C-O", "radicals_formed": "C#CCC[CH]C + [O]N=O", "bond_dissociation_enthalpy_kj_per_mol": 260}
{"bond": "N-O", "radicals_formed": "C#CCCC(C)[O] + [N]=O", "bond_dissociation_enthalpy_kj_per_mol": 177}

C#CCCC(C)OOC

{"bond": "C-H", "radicals_formed": "[C]#CCCC(C)OOC + [H]", "bond_dissociation_enthalpy_kj_per_mol": 557}
{"bond": "C-C", "radicals_formed": "[C]#C + [CH2]CC(C)OOC", "bond_dissociation_enthalpy_kj_per_mol": 527}
{"bond": "C-H", "radicals_formed": "C#CCCC([CH2])OOC + [H]", "bond_dissociation_enthalpy_kj_per_mol": 431}
{"bond": "C-H", "radicals_formed": "C#CC[CH]C(C)OOC + [H]", "bond_dissociation_enthalpy_kj_per_mol": 423}
{"bond": "C-H", "radicals_formed": "C#C[CH]CC(C)OOC + [H]", "bond_dissociation_enthalpy_kj_per_mol": 376}
{"bond": "C-C", "radicals_formed": "C#C[CH2] + [CH2]C(C)OOC", "bond_dissociation_enthalpy_kj_per_mol": 337}
{"bond": "C-O", "radicals_formed": "C#CCC[CH]C + CO[O]", "bond_dissociation_enthalpy_kj_per_mol": 298}
{"bond": "C-O", "radicals_formed": "C#CCCC(C)O[O] + [CH3]", "bond_dissociation_enthalpy_kj_per_mol": 280}
{"bond": "O-O", "radicals_formed": "C#CCCC(C)[O] + C[O]", "bond_dissociation_enthalpy_kj_per_mol": 165}

C#CCCC(C)S

{"bond": "C-H", "radicals_formed": "[C]#CCCC(C)S + [H]", "bond_dissociation_enthalpy_kj_per_mol": 557}
{"bond": "C-C", "radicals_formed": "[C]#C + [CH2]CC(C)S", "bond_dissociation_enthalpy_kj_per_mol": 526}
{"bond": "C-H", "radicals_formed": "C#CCCC([CH2])S + [H]", "bond_dissociation_enthalpy_kj_per_mol": 424}
{"bond": "C-H", "radicals_formed": "C#CC[CH]C(C)S + [H]", "bond_dissociation_enthalpy_kj_per_mol": 414}
{"bond": "C-H", "radicals_formed": "C#CCC[C](C)S + [H]", "bond_dissociation_enthalpy_kj_per_mol": 392}
{"bond": "C-H", "radicals_formed": "C#C[CH]CC(C)S + [H]", "bond_dissociation_enthalpy_kj_per_mol": 376}
{"bond": "S-H", "radicals_formed": "C#CCCC(C)[S] + [H]", "bond_dissociation_enthalpy_kj_per_mol": 366}
{"bond": "C-C", "radicals_formed": "C#CC[CH2] + C[CH]S", "bond_dissociation_enthalpy_kj_per_mol": 355}
{"bond": "C-C", "radicals_formed": "C#CCC[CH]S + [CH3]", "bond_dissociation_enthalpy_kj_per_mol": 354}
{"bond": "C-C", "radicals_formed": "C#C[CH2] + [CH2]C(C)S", "bond_dissociation_enthalpy_kj_per_mol": 328}
{"bond": "C-S", "radicals_formed": "C#CCC[CH]C + [SH]", "bond_dissociation_enthalpy_kj_per_mol": 312}

C#CCCC(C)[N+](=O)[O-]

{"bond": "C-H", "radicals_formed": "[C]#CCCC(C)[N+](=O)[O-] + [H]", "bond_dissociation_enthalpy_kj_per_mol": 558}
{"bond": "C-C", "radicals_formed": "[C]#C + [CH2]CC(C)[N+](=O)[O-]", "bond_dissociation_enthalpy_kj_per_mol": 525}
{"bond": "C-H", "radicals_formed": "C#CCCC([CH2])[N+](=O)[O-] + [H]", "bond_dissociation_enthalpy_kj_per_mol": 431}
{"bond": "C-H", "radicals_formed": "C#CC[CH]C(C)[N+](=O)[O-] + [H]", "bond_dissociation_enthalpy_kj_per_mol": 421}
{"bond": "C-H", "radicals_formed": "C#CCC[C](C)[N+](=O)[O-] + [H]", "bond_dissociation_enthalpy_kj_per_mol": 395}
{"bond": "C-H", "radicals_formed": "C#C[CH]CC(C)[N+](=O)[O-] + [H]", "bond_dissociation_enthalpy_kj_per_mol": 375}
{"bond": "C-C", "radicals_formed": "C#CCC[CH][N+](=O)[O-] + [CH3]", "bond_dissociation_enthalpy_kj_per_mol": 370}
{"bond": "C-C", "radicals_formed": "C#CC[CH2] + C[CH][N+](=O)[O-]", "bond_dissociation_enthalpy_kj_per_mol": 368}
{"bond": "C-C", "radicals_formed": "C#C[CH2] + [CH2]C(C)[N+](=O)[O-]", "bond_dissociation_enthalpy_kj_per_mol": 336}
{"bond": "C-N", "radicals_formed": "C#CCC[CH]C + O=[N+][O-]", "bond_dissociation_enthalpy_kj_per_mol": 263}

C=CC(C)CCC#N

{"bond": "C-C", "radicals_formed": "[CH2]CC(C)C=C + [C]#N", "bond_dissociation_enthalpy_kj_per_mol": 510}
{"bond": "C-H", "radicals_formed": "[CH]=CC(C)CCC#N + [H]", "bond_dissociation_enthalpy_kj_per_mol": 466}
{"bond": "C-H", "radicals_formed": "C=[C]C(C)CCC#N + [H]", "bond_dissociation_enthalpy_kj_per_mol": 452}
{"bond": "C-H", "radicals_formed": "[CH2]C(C=C)CCC#N + [H]", "bond_dissociation_enthalpy_kj_per_mol": 427}
{"bond": "C-H", "radicals_formed": "C=CC(C)[CH]CC#N + [H]", "bond_dissociation_enthalpy_kj_per_mol": 421}
{"bond": "C-C", "radicals_formed": "[CH]=C + C[CH]CCC#N", "bond_dissociation_enthalpy_kj_per_mol": 419}
{"bond": "C-H", "radicals_formed": "C=CC(C)C[CH]C#N + [H]", "bond_dissociation_enthalpy_kj_per_mol": 392}
{"bond": "C-H", "radicals_formed": "C=C[C](C)CCC#N + [H]", "bond_dissociation_enthalpy_kj_per_mol": 355}
{"bond": "C-C", "radicals_formed": "[CH2]C(C)C=C + [CH2]C#N", "bond_dissociation_enthalpy_kj_per_mol": 355}
{"bond": "C-C", "radicals_formed": "C=C[CH]CCC#N + [CH3]", "bond_dissociation_enthalpy_kj_per_mol": 319}
{"bond": "C-C", "radicals_formed": "C=C[CH]C + [CH2]CC#N", "bond_dissociation_enthalpy_kj_per_mol": 318}

C=CC(C)CCC(=O)O

{"bond": "C-H", "radicals_formed": "[CH]=CC(C)CCC(=O)O + [H]", "bond_dissociation_enthalpy_kj_per_mol": 465}
{"bond": "C-O", "radicals_formed": "C=CC(C)CC[C]=O + [OH]", "bond_dissociation_enthalpy_kj_per_mol": 458}
{"bond": "O-H", "radicals_formed": "C=CC(C)CCC([O])=O + [H]", "bond_dissociation_enthalpy_kj_per_mol": 458}
{"bond": "C-H", "radicals_formed": "C=[C]C(C)CCC(=O)O + [H]", "bond_dissociation_enthalpy_kj_per_mol": 451}
{"bond": "C-H", "radicals_formed": "[CH2]C(C=C)CCC(=O)O + [H]", "bond_dissociation_enthalpy_kj_per_mol": 427}
{"bond": "C-H", "radicals_formed": "C=CC(C)[CH]CC(=O)O + [H]", "bond_dissociation_enthalpy_kj_per_mol": 418}
{"bond": "C-C", "radicals_formed": "[CH]=C + C[CH]CCC(=O)O", "bond_dissociation_enthalpy_kj_per_mol": 417}
{"bond": "C-H", "radicals_formed": "C=CC(C)C[CH]C(=O)O + [H]", "bond_dissociation_enthalpy_kj_per_mol": 395}
{"bond": "C-C", "radicals_formed": "[CH2]CC(C)C=C + O=[C]O", "bond_dissociation_enthalpy_kj_per_mol": 391}
{"bond": "C-C", "radicals_formed": "[CH2]C(C)C=C + [CH2]C(=O)O", "bond_dissociation_enthalpy_kj_per_mol": 365}
{"bond": "C-H", "radicals_formed": "C=C[C](C)CCC(=O)O + [H]", "bond_dissociation_enthalpy_kj_per_mol": 351}
{"bond": "C-C", "radicals_formed": "C=C[CH]CCC(=O)O + [CH3]", "bond_dissociation_enthalpy_kj_per_mol": 316}
{"bond": "C-C", "radicals_formed": "C=C[CH]C + [CH2]CC(=O)O", "bond_dissociation_enthalpy_kj_per_mol": 311}